Reaction enthalpies from bond strengths (computed, isolated molecules, 298.15 K, bond dissociation enthalpies in kJ/mol, ±2 kJ/mol)

COCCC(N=O)SC + CCl (chloromethane) -> CCOC + CSC(CCl)N=O: ΔH 3 kJ/mol
  broken: C-C in COCCC(N=O)SC 363, C-Cl in CCl (chloromethane) 350
  formed: C-C in CCOC 365, C-Cl in CSC(CCl)N=O 345